## Conformers (calculated, isolated molecules, atoms numbered as in the SMILES, hydrogens last, from a machine-learned potential, ±0.4 kJ/mol)

### CC(=O)[C@@H](/C=C/[C@@H]1CCNC1)N(C#N)[C@@H]1OCCC[C@H]1C=O

conformer	shape	ΔE (kJ/mol)
1	C1-C2-C4-C5 -71°; C2-C4-C5-C6 -104°; C5-C6-C7-C8 -122°; C2-C4-N12-C13 -81°; C4-N12-C15-O16 -72°; N12 on C15 equatorial; C21 on C20 equatorial	0.0
2	C1-C2-C4-C5 -69°; C2-C4-C5-C6 -15°; C5-C6-C7-C8 -118°; C2-C4-N12-C13 -97°; C4-N12-C15-O16 69°; N12 on C15 equatorial; C21 on C20 equatorial	9.2
3	C1-C2-C4-C5 166°; C2-C4-C5-C6 -133°; C5-C6-C7-C8 -9°; C2-C4-N12-C13 162°; C4-N12-C15-O16 -68°; N12 on C15 equatorial; C21 on C20 equatorial	9.8
4	C1-C2-C4-C5 52°; C2-C4-C5-C6 -119°; C5-C6-C7-C8 -5°; C2-C4-N12-C13 -92°; C4-N12-C15-O16 51°; N12 on C15 equatorial; C21 on C20 equatorial	18.4
5	C1-C2-C4-C5 154°; C2-C4-C5-C6 162°; C5-C6-C7-C8 124°; C2-C4-N12-C13 105°; C4-N12-C15-O16 69°; N12 on C15 equatorial; C21 on C20 equatorial	19.0

### CC(=O)[C@@H](/C=C\[C@@H]1CCNC1)N(C#N)[C@@H]1OCCC[C@@H]1C=O

conformer	shape	ΔE (kJ/mol)
1	C1-C2-C4-C5 -156°; C2-C4-C5-C6 -109°; C5-C6-C7-C8 50°; C2-C4-N12-C13 -69°; C4-N12-C15-O16 -56°; N12 on C15 equatorial; C21 on C20 axial	0.0
2	C1-C2-C4-C5 55°; C2-C4-C5-C6 -113°; C5-C6-C7-C8 -118°; C2-C4-N12-C13 -78°; C4-N12-C15-O16 162°; N12 on C15 equatorial; C21 on C20 axial	2.5
3	C1-C2-C4-C5 -147°; C2-C4-C5-C6 44°; C5-C6-C7-C8 -114°; C2-C4-N12-C13 -71°; C4-N12-C15-O16 -59°; N12 on C15 equatorial; C21 on C20 axial	3.5
4	C1-C2-C4-C5 -162°; C2-C4-C5-C6 -126°; C5-C6-C7-C8 138°; C2-C4-N12-C13 -61°; C4-N12-C15-O16 -61°; N12 on C15 equatorial; C21 on C20 axial	6.9
5	C1-C2-C4-C5 27°; C2-C4-C5-C6 -125°; C5-C6-C7-C8 137°; C2-C4-N12-C13 126°; C4-N12-C15-O16 -37°; N12 on C15 equatorial; C21 on C20 axial	14.2

### CC(=O)[C@@H](/C=N/O)c1cccc(F)c1

conformer	shape	ΔE (kJ/mol)
1	C1-C2-C4-C5 157°; C2-C4-C5-N6 -123°; C5-N6-O7-H20 -180°; C2-C4-C8-C9 -55°	0.0
2	C1-C2-C4-C5 162°; C2-C4-C5-N6 -123°; C5-N6-O7-H20 -179°; C2-C4-C8-C9 -51°	0.1
3	C1-C2-C4-C5 -78°; C2-C4-C5-N6 2°; C5-N6-O7-H20 178°; C2-C4-C8-C9 83°	4.4
4	C1-C2-C4-C5 172°; C2-C4-C5-N6 135°; C5-N6-O7-H20 178°; C2-C4-C8-C9 120°	6.3
5	C1-C2-C4-C5 59°; C2-C4-C5-N6 -108°; C5-N6-O7-H20 178°; C2-C4-C8-C9 125°	7.3

### CC(=O)[C@@H](/C=N\O)c1cccc(F)c1

conformer	shape	ΔE (kJ/mol)
1	C1-C2-C4-C5 157°; C2-C4-C5-N6 -155°; C5-N6-O7-H20 179°; C2-C4-C8-C9 -55°	0.0
2	C1-C2-C4-C5 157°; C2-C4-C5-N6 -155°; C5-N6-O7-H20 179°; C2-C4-C8-C9 126°	0.5
3	C1-C2-C4-C5 144°; C2-C4-C5-N6 -67°; C5-N6-O7-H20 178°; C2-C4-C8-C9 119°	0.8